Isomers of C13H21NO2 (computed, isolated molecules, 298.15 K, machine-learned potential, ±0.3 kcal/mol)

isomer: relative enthalpy (kcal/mol)
COC(=O)[C@@H]1CC[C@H](C(C)(C)C)C[C@H]1C#N: 0.0
COC(=O)[C@@H]1CC[C@@H](C(C)(C)C)C[C@H]1C#N: 0.2
COC(=O)[C@@H]1CC[C@@H](C(C)(C)C)C[C@@H]1C#N: 0.5
COC(=O)[C@@H]1CC[C@H](C(C)(C)C)C[C@@H]1C#N: 1.8